## Interaction energies, computed (isolated molecules, molecules kept rigid in the shapes that they have in contact, zero with the same shapes far apart, ±0.004 eV)

### CN(C=O)CS and 2-pyridone, O=c1cccc[nH]1, O···H

distance (Å): energy (eV)
1.45: -0.344
1.65: -0.609
1.85: -0.669
2.05: -0.635
2.25: -0.566
2.55: -0.451
2.85: -0.349
3.35: -0.226
3.85: -0.149
4.85: -0.071
5.85: -0.037
7.85: -0.014

### acetate, CC(=O)[O-] and indole, c1ccc2[nH]ccc2c1, O···H

1.19: -0.680
1.39: -1.144
1.59: -1.242
1.79: -1.190
1.99: -1.082
2.29: -0.905
2.59: -0.749
3.09: -0.553
3.59: -0.420
4.59: -0.262
5.59: -0.173
7.59: -0.093

### C=CCCN and ammonia, N, N···H

1.87: -0.111
2.07: -0.189
2.27: -0.207
2.47: -0.197
2.67: -0.175
2.97: -0.137
3.27: -0.103
3.77: -0.062
4.27: -0.037
5.27: -0.015
6.27: -0.006
8.27: -0.002

### N#CCCO[SiH3] and N-methylacetamide, CNC(C)=O, C···C

2.80: -0.201
3.00: -0.334
3.20: -0.364
3.40: -0.347
3.60: -0.310
3.90: -0.249
4.20: -0.196
4.70: -0.131
5.20: -0.090
6.20: -0.046
7.20: -0.027
9.20: -0.012

### dimethylamine, CNC and pyrrole, c1cc[nH]c1, N···H

1.56: -0.135
1.76: -0.321
1.96: -0.363
2.16: -0.342
2.36: -0.297
2.66: -0.227
2.96: -0.168
3.46: -0.102
3.96: -0.064
4.96: -0.029
5.96: -0.015
7.96: -0.006

### C=C(C)CSC and ethylene oxide, C1CO1, C···O

2.82: -0.092
3.02: -0.160
3.22: -0.176
3.42: -0.166
3.62: -0.146
3.92: -0.113
4.22: -0.083
4.72: -0.049
5.22: -0.028
6.22: -0.010
7.22: -0.004
9.22: -0.001